Bonds broken and formed, computed (isolated molecules, 298.15 K, bond dissociation enthalpies in kJ/mol, machine-learned potential, ±3 kJ/mol)

CC(=O)NCC(OC(C)=O)C(C)(C)C + hydrogen fluoride, F -> CC(=O)NCC(F)OC(C)=O + isobutane, CC(C)C
Broken: C-C in CC(=O)NCC(OC(C)=O)C(C)(C)C 367.7, F-H in hydrogen fluoride, F 570.3
Formed: C-F in CC(=O)NCC(F)OC(C)=O 494.2, C-H in isobutane, CC(C)C 404.9
ΔH = 938.0 - 899.1 = 38.9 kJ/mol